Conformers of C=C(C)CC(=O)O/N=C/c1ccc([N+](=O)[O-])cc1, computed (isolated molecules, atoms numbered as in the SMILES, hydrogens last, from a machine-learned potential, ±0.1 kcal/mol)

conformer: shape | relative energy (kcal/mol)
1: C1-C2-C4-C5 -110°; C2-C4-C5-O6 -83°; C4-C5-O7-N8 -177°; C5-O7-N8-C9 180°; N8-C9-C10-C11 1° | 0.00
2: C1-C2-C4-C5 -114°; C2-C4-C5-O6 10°; C4-C5-O7-N8 -176°; C5-O7-N8-C9 -177°; N8-C9-C10-C11 -179° | 0.06
3: C1-C2-C4-C5 -117°; C2-C4-C5-O6 -95°; C4-C5-O7-N8 -179°; C5-O7-N8-C9 175°; N8-C9-C10-C11 178° | 0.08
4: C1-C2-C4-C5 -114°; C2-C4-C5-O6 14°; C4-C5-O7-N8 -174°; C5-O7-N8-C9 -174°; N8-C9-C10-C11 2° | 0.11
5: C1-C2-C4-C5 -113°; C2-C4-C5-O6 3°; C4-C5-O7-N8 -1°; C5-O7-N8-C9 179°; N8-C9-C10-C11 178° | 0.63